Tautomeric equilibria, computed (isolated molecules, 298.15 K, from a machine-learned potential, ±2 kJ/mol)

tautomer A	tautomer B	ΔH (A to B) (kJ/mol)	ΔG (A to B) (kJ/mol)	B at equilibrium (%)
N#Cc1cncc(C(=N)O)c1	N#Cc1cncc(C(N)=O)c1	-49	-50	>99
C#CCNC(O)=C(CC)CF	C#CCNC(=O)C(CC)CF	-109	-109	>99
C#CCN=C(O)C(CC)CF	C#CCNC(=O)C(CC)CF	-61	-64	>99